Conformers (computed, isolated molecules, atoms numbered as in the SMILES, hydrogens last, from a machine-learned potential, ±0.1 kcal/mol)

Cc1nc2c(n1CS(=O)(=O)NC(=O)O)[C@@](Br)(OCF)N2:

| conformer | shape | energy above the lowest (kcal/mol) |
| --- | --- | --- |
| 1 | C5-N6-C7-S8 79°; N6-C7-S8-O9 47°; C7-S8-N11-C12 -59°; S8-N11-C12-O13 7°; N11-C12-O14-H27 -174° | 0.00 |
| 2 | C5-N6-C7-S8 79°; N6-C7-S8-O9 161°; C7-S8-N11-C12 70°; S8-N11-C12-O13 -154°; N11-C12-O14-H27 6°; hydrogen bond O14-H···O9 1.82 Å | 1.08 |
| 3 | C5-N6-C7-S8 40°; N6-C7-S8-O9 158°; C7-S8-N11-C12 53°; S8-N11-C12-O13 3°; N11-C12-O14-H27 179° | 1.50 |
| 4 | C5-N6-C7-S8 99°; N6-C7-S8-O9 45°; C7-S8-N11-C12 -66°; S8-N11-C12-O13 -179°; N11-C12-O14-H27 176° | 1.84 |
| 5 | C5-N6-C7-S8 -74°; N6-C7-S8-O9 -56°; C7-S8-N11-C12 68°; S8-N11-C12-O13 -15°; N11-C12-O14-H27 178° | 2.01 |

COC[Si@@](C)(CC/C(C#N)=N\c1nnsn1)c1snnc1C#N:

| conformer | shape | energy above the lowest (kcal/mol) |
| --- | --- | --- |
| 1 | C1-O2-C3-Si4 173°; O2-C3-Si4-C5 159°; C3-Si4-C6-C7 85°; Si4-C6-C7-C8 -62°; C6-C7-C8-C9 -46° | 0.00 |
| 2 | C1-O2-C3-Si4 -180°; O2-C3-Si4-C5 -69°; C3-Si4-C6-C7 35°; Si4-C6-C7-C8 170°; C6-C7-C8-C9 77° | 1.52 |
| 3 | C1-O2-C3-Si4 -178°; O2-C3-Si4-C5 171°; C3-Si4-C6-C7 167°; Si4-C6-C7-C8 165°; C6-C7-C8-C9 76° | 1.96 |
| 4 | C1-O2-C3-Si4 -174°; O2-C3-Si4-C5 -175°; C3-Si4-C6-C7 62°; Si4-C6-C7-C8 77°; C6-C7-C8-C9 57° | 2.58 |
| 5 | C1-O2-C3-Si4 174°; O2-C3-Si4-C5 -167°; C3-Si4-C6-C7 -64°; Si4-C6-C7-C8 70°; C6-C7-C8-C9 64° | 2.71 |

OB(O)C1=C[C@@H](B(O)O)C1:

| conformer | shape | energy above the lowest (kcal/mol) |
| --- | --- | --- |
| 1 | H11-O1-B2-O3 -179°; O1-B2-O3-H12 0°; O1-B2-C4-C5 2°; C5-C6-B7-O8 -147°; C6-B7-O8-H15 -178° | 0.00 |
| 2 | H11-O1-B2-O3 179°; O1-B2-O3-H12 0°; O1-B2-C4-C5 -3°; C5-C6-B7-O8 105°; C6-B7-O8-H15 -178° | 3.87 |
| 3 | H11-O1-B2-O3 0°; O1-B2-O3-H12 0°; O1-B2-C4-C5 -1°; C5-C6-B7-O8 -152°; C6-B7-O8-H15 2° | 4.68 |
| 4 | H11-O1-B2-O3 180°; O1-B2-O3-H12 179°; O1-B2-C4-C5 178°; C5-C6-B7-O8 169°; C6-B7-O8-H15 -179° | 5.68 |

COC(=O)c1cccc2cccc(C(C)C)c12:

| conformer | shape | energy above the lowest (kcal/mol) |
| --- | --- | --- |
| 1 | C1-O2-C3-O4 -5°; O2-C3-C5-C6 121°; C12-C13-C14-C15 59° | 0.00 |
| 2 | C1-O2-C3-O4 1°; O2-C3-C5-C6 58°; C12-C13-C14-C15 -55° | 0.27 |

O=C1[C@@H](S)CC[C@@H]1c1ccccc1:

| conformer | shape | energy above the lowest (kcal/mol) |
| --- | --- | --- |
| 1 | C2-C3-S4-H15 -36°; C6-C7-C8-C9 113° | 0.00 |
| 2 | C2-C3-S4-H15 -51°; C6-C7-C8-C9 175° | 0.13 |
| 3 | C2-C3-S4-H15 -37°; C6-C7-C8-C9 178° | 0.16 |
| 4 | C2-C3-S4-H15 -51°; C6-C7-C8-C9 -111° | 0.71 |
| 5 | C2-C3-S4-H15 174°; C6-C7-C8-C9 -179° | 1.81 |

C=C([SiH3])CO/C=C\N:

| conformer | shape | energy above the lowest (kcal/mol) |
| --- | --- | --- |
| 1 | C1-C2-C4-O5 4°; C2-C4-O5-C6 78°; C4-O5-C6-C7 -147°; C6-C7-N8-H18 -22° | 0.00 |
| 2 | C1-C2-C4-O5 139°; C2-C4-O5-C6 171°; C4-O5-C6-C7 141°; C6-C7-N8-H18 146° | 0.36 |
| 3 | C1-C2-C4-O5 139°; C2-C4-O5-C6 176°; C4-O5-C6-C7 -168°; C6-C7-N8-H18 -18° | 0.46 |
| 4 | C1-C2-C4-O5 -1°; C2-C4-O5-C6 175°; C4-O5-C6-C7 148°; C6-C7-N8-H18 18° | 0.92 |